Deprotonation enthalpy by substituent (calculated, gas phase, 298.15 K, ±2 kJ/mol):

substituent: molecule | product | deprotonation enthalpy (kJ/mol)
methoxycarbonyl: COC(=O)C(C)(C)CC#N | COC(=O)C(C)(C)[CH-]C#N | 1532.0
hydroxymethyl: CC(C)(CO)CC#N | CC(C)([CH-]C#N)CO | 1548.5
cyclopropyl: CC(C)(CC#N)C1CC1 | CC(C)([CH-]C#N)C1CC1 | 1549.5
amino: CC(C)(N)CC#N | CC(C)(N)[CH-]C#N | 1551.3
mercapto: CC(C)(S)CC#N | CC(C)(S)[CH-]C#N | 1521.8
fluoro: CC(C)(F)CC#N | CC(C)(F)[CH-]C#N | 1515.3
acetamido: CC(=O)NC(C)(C)CC#N | CC(=O)NC(C)(C)[CH-]C#N | 1521.3
dimethylamino: CN(C)C(C)(C)CC#N | CN(C)C(C)(C)[CH-]C#N | 1539.0